Computed reaction energies (gas phase, 298.15 K, from a machine-learned potential, ±0.03 eV)

reaction,ΔH (eV)
OCCC=CCOCCl + Cl (hydrogen chloride) ⇌ COCC=CCCO + ClCl (chlorine),1.385
C=CC=CCOC + O (water) ⇌ COCC=CCCO,-0.262
C#CCCC(=NO)C(=O)O + O (water) ⇌ C#CCCC(=O)C(=O)O + NO (hydroxylamine),0.576
C#CCCC + O=CC(=O)O ⇌ C#CCCC(=O)C(=O)O + C (methane),-0.490
C#Cc1nc(O)oc1Cl + Cl (hydrogen chloride) ⇌ C#Cc1coc(O)n1 + ClCl (chlorine),1.077
C#C (acetylene) + Cc1coc(O)n1 ⇌ C#Cc1coc(O)n1 + C (methane),-0.197